**Computed bond lengths and angles of C[S@@](=O)c1ccc(O)s1 (gas phase, atoms numbered as in the SMILES, hydrogens last)**

bond    length (Å)
C1-S2   1.798
S2=O3   1.479
S2-C4   1.774
C4:C5   1.361
C5:C6   1.426
C6:C7   1.363
C7-O8   1.353
C7:S9   1.727
S9:C4   1.729
C1-H10  1.087
C1-H11  1.088
C1-H12  1.089
C5-H13  1.079
C6-H14  1.079
O8-H15  0.960

angle     value (degrees)
C1-S2-O3  106.5
C1-S2-C4  96.8
O3-S2-C4  105.4
S2-C4-C5  123.4
S2-C4-S9  124.0
C5-C4-S9  112.4
C4-C5-C6  112.6
C5-C6-C7  111.7
C6-C7-O8  130.4
C6-C7-S9  112.8
O8-C7-S9  116.8
C7-S9-C4  90.5